# Bonds broken and formed, computed (gas phase, 298.15 K, bond dissociation enthalpies in kJ/mol, from a machine-learned potential, ±1.9 kJ/mol)

C#CCCC=[N+]=[N-] + Br -> C#CBr + CCC=[N+]=[N-]: ΔH 65.4 kJ/mol
  broken: C-C in C#CCCC=[N+]=[N-] 524.7, Br-H in Br 364.7
  formed: C-Br in C#CBr 398.6, C-H in CCC=[N+]=[N-] 425.4

C=CC(C)=[N+]=[N-] + [H][H] -> C=CC=[N+]=[N-] + C: ΔH -41.9 kJ/mol
  broken: C-C in C=CC(C)=[N+]=[N-] 353.1, H-H in [H][H] 435.4
  formed: C-H in C=CC=[N+]=[N-] 392.4, C-H in C 438.0

C=CCC(C)=[N+]=[N-] + OO -> C=CO + CC(CO)=[N+]=[N-]: ΔH -225.9 kJ/mol
  broken: C-C in C=CCC(C)=[N+]=[N-] 296.8, O-O in OO 209.5
  formed: C-O in C=CO 458.8, C-O in CC(CO)=[N+]=[N-] 273.4